Enthalpies of isomers (computed, isolated molecules, 298.15 K):

**C8H8N2O (±2 kJ/mol)**

| isomer | ΔH relative to the lowest isomer listed (kJ/mol) |
| --- | --- |
| C#C[C@@H]1CCN(C#N)C(=O)C1 | 258 |
| N#CCNc1cccc(O)c1 | 113 |
| CC(=O)/N=C/c1ccncc1 | 106 |
| CCOc1ccc(C#N)cn1 | 100 |
| Cc1ccc2nc(O)[nH]c2c1 | 0 |

**C12H17F3 (±1 kJ/mol)**

| isomer | ΔH relative to the lowest isomer listed (kJ/mol) |
| --- | --- |
| C=C[C@H](C[C@H](C=C)C(F)(F)F)C1CCC1 | 3 |
| C=C[C@@H](C[C@H](C=C)C(F)(F)F)C1CCC1 | 0 |

**C5H5NO4 (±1.9 kJ/mol)**

| isomer | ΔH relative to the lowest isomer listed (kJ/mol) |
| --- | --- |
| CC(=O)O[C@@H]1C=C1[N+](=O)[O-] | 633 |
| O=C(O)C[C@@H]1C=C1[N+](=O)[O-] | 606 |
| O=C(O)CCC#C[N+](=O)[O-] | 559 |
| CC(=O)CC(=C=O)[N+](=O)[O-] | 483 |
| C=C(/C=C/C(=O)O)[N+](=O)[O-] | 437 |
| NC(=O)[C@@H]1CC(=O)OC1=O | 0 |

**C6H8BrN (±1.5 kJ/mol)**

| isomer | ΔH relative to the lowest isomer listed (kJ/mol) |
| --- | --- |
| N[C@H]1C=C[C@H](Br)C=C1 | 79 |
| N#C[C@@H]1CCC[C@H]1Br | 5 |
| N#C[C@@H]1CC[C@@H](Br)C1 | 0 |

**C12H16N2O3S4 (±1.3 kJ/mol)**

| isomer | ΔH relative to the lowest isomer listed (kJ/mol) |
| --- | --- |
| O=S(=O)(N[C@@H]1CO[C@H]2SCC[C@@H]2C1)c1nc2c(s1)CCS2 | 15 |
| O=S(=O)(N[C@@H]1CO[C@@H]2SCC[C@H]2C1)c1nc2c(s1)CCS2 | 6 |
| O=S(=O)(N[C@@H]1CO[C@H]2SCC[C@H]2C1)c1nc2c(s1)CCS2 | 0 |
| O=S(=O)(N[C@@H]1CO[C@@H]2SCC[C@@H]2C1)c1nc2c(s1)CCS2 | 0 |

**C5H6N2O3 (±0.8 kJ/mol)**

| isomer | ΔH relative to the lowest isomer listed (kJ/mol) |
| --- | --- |
| N#CC/C=C/OC[N+](=O)[O-] | 0 |
| N#CC/C=C\OC[N+](=O)[O-] | 0 |

**C17H27NO5S (±4 kJ/mol)**

| isomer | ΔH relative to the lowest isomer listed (kJ/mol) |
| --- | --- |
| COC(=O)[C@@H]1CN[C@@H]2CC[C@H](C)CS[C@]2([C@H](CC=O)CC(=O)O)C1 | 108 |
| COC(=O)[C@@H]1CCCC[C@@H](OC(=O)[C@@H]2C[C@@H](C)S[C@@H]2NC(C)=O)C1 | 0 |

**C10H11ClF5NO2 (±1.2 kJ/mol)**

| isomer | ΔH relative to the lowest isomer listed (kJ/mol) |
| --- | --- |
| CC(=O)[C@@]12CC[C@H]1[C@@H](Cl)N(C(F)(F)OC(F)(F)F)C2 | 120 |
| CC(=O)[C@@]12CC[C@H]1[C@H](Cl)N(C(F)(F)OC(F)(F)F)C2 | 115 |
| CC(=O)[C@@]12CC[C@@H]1[C@H](Cl)N(C(F)(F)OC(F)(F)F)C2 | 17 |
| CC(=O)[C@@]12CC[C@@H]1[C@@H](Cl)N(C(F)(F)OC(F)(F)F)C2 | 0 |